Computed positions (Å), relaxed molecules. Atoms in the order of the SMILES, hydrogens last

## O=S(=O)(O)OC[C@@H](O)CC1CC1

Bonds of each atom but hydrogen, with their lengths:
O1: S2 1.405
S2: O1 1.405, O3 1.424, O4 1.558, O5 1.582
O3: S2 1.424
O4: S2 1.558, H13 0.987
O5: S2 1.582, C6 1.440
C6: O5 1.440, C7 1.517, H14 1.089, H15 1.087
C7: C6 1.517, O8 1.435, C9 1.518, H16 1.096
O8: C7 1.435, H17 0.963
C9: C7 1.518, C10 1.503, H18 1.093, H19 1.094
C10: C9 1.503, C11 1.502, C12 1.499, H20 1.083
C11: C10 1.502, C12 1.503, H21 1.081, H22 1.079
C12: C10 1.499, C11 1.503, H23 1.080, H24 1.080

Double bonds: O1=S2, S2=O3

Angles: O1–S2–O3 122°, O1–S2–O4 107°, O1–S2–O5 106°, O3–S2–O4 109°, O3–S2–O5 108°, O4–S2–O5 102°, S2–O5–C6 119°, O5–C6–C7 113°, C6–C7–O8 111°, C6–C7–C9 113°, O8–C7–C9 108°, C7–C9–C10 114°, C9–C10–C11 119°, C9–C10–C12 120°, C11–C10–C12 60°, C10–C11–C12 60°, C10–C12–C11 60°

atom x y z
O1 -0.222 2.470 3.420
S2 0.422 1.483 2.655
O3 1.688 0.944 3.023
O4 -0.595 0.318 2.464
O5 0.550 2.069 1.191
C6 1.548 1.519 0.310
C7 1.131 0.195 -0.302
O8 1.029 -0.832 0.695
C9 -0.201 0.281 -1.024
C10 -0.613 -1.004 -1.686
C11 -2.058 -1.201 -2.045
C12 -1.441 -2.000 -0.931
H13 -0.152 -0.343 1.880
H14 2.485 1.426 0.858
H15 1.661 2.266 -0.472
H16 1.913 -0.086 -1.017
H17 1.845 -0.845 1.207
H18 -0.972 0.595 -0.316
H19 -0.117 1.078 -1.769
H20 0.109 -1.414 -2.382
H21 -2.746 -0.413 -1.773
H22 -2.291 -1.708 -2.968
H23 -1.255 -3.050 -1.100
H24 -1.721 -1.747 0.081

## CC(C)(C)/N=C/C=C\F

Bonds of each atom but hydrogen, with their lengths:
C1: C2 1.527, H10 1.090, H11 1.090, H12 1.090
C2: C1 1.527, C3 1.527, C4 1.523, N5 1.477
C3: C2 1.527, H13 1.090, H14 1.090, H15 1.090
C4: C2 1.523, H16 1.091, H17 1.090, H18 1.089
N5: C2 1.477, C6 1.275
C6: N5 1.275, C7 1.456, H19 1.091
C7: C6 1.456, C8 1.330, H20 1.079
C8: C7 1.330, F9 1.342, H21 1.079
F9: C8 1.342

Double bonds: N5=C6, C7=C8

Angles: C1–C2–C3 111°, C1–C2–C4 110°, C1–C2–N5 110°, C3–C2–C4 110°, C3–C2–N5 110°, C4–C2–N5 106°, C2–N5–C6 118°, N5–C6–C7 120°, C6–C7–C8 124°, C7–C8–F9 122°

atom x y z
C1 1.469 1.105 0.483
C2 -0.050 0.953 0.490
C3 -0.521 0.327 1.801
C4 -0.701 2.318 0.312
N5 -0.486 0.131 -0.657
C6 -0.064 -1.070 -0.726
C7 -0.466 -1.915 -1.841
C8 -0.076 -3.177 -1.996
F9 0.737 -3.780 -1.115
H10 1.967 0.149 0.642
H11 1.803 1.513 -0.471
H12 1.781 1.784 1.276
H13 -1.601 0.184 1.784
H14 -0.271 0.980 2.637
H15 -0.048 -0.640 1.973
H16 -0.424 2.989 1.126
H17 -0.387 2.763 -0.632
H18 -1.785 2.217 0.293
H19 0.600 -1.517 0.016
H20 -1.122 -1.488 -2.584
H21 -0.355 -3.828 -2.810

## C=C(C)[SiH2]OCO

Bonds of each atom but hydrogen, with their lengths:
C1: C2 1.340, H8 1.086, H9 1.082
C2: C1 1.340, C3 1.507, Si4 1.857
C3: C2 1.507, H10 1.091, H11 1.091, H12 1.091
Si4: C2 1.857, O5 1.653, H13 1.472, H14 1.474
O5: Si4 1.653, C6 1.403
C6: O5 1.403, O7 1.399, H15 1.089, H16 1.091
O7: C6 1.399, H17 0.960

Double bond: C1=C2

Angles: C1–C2–C3 121°, C1–C2–Si4 119°, C3–C2–Si4 120°, C2–Si4–O5 110°, Si4–O5–C6 122°, O5–C6–O7 112°

atom x y z
C1 2.088 -0.354 -0.290
C2 1.103 0.314 0.325
C3 1.020 0.378 1.828
Si4 -0.187 1.169 -0.702
O5 -1.685 0.555 -0.370
C6 -1.929 -0.827 -0.355
O7 -1.707 -1.420 -1.603
H8 2.865 -0.865 0.271
H9 2.148 -0.409 -1.369
H10 0.069 -0.019 2.186
H11 1.080 1.410 2.178
H12 1.826 -0.192 2.292
H13 -0.304 2.594 -0.351
H14 0.173 1.023 -2.124
H15 -2.959 -0.957 -0.027
H16 -1.249 -1.335 0.330
H17 -2.351 -1.063 -2.219